Conformers, computed (gas phase, atoms numbered as in the SMILES, hydrogens last, ±0.004 eV):

**CC(=O)C/C=C/c1ccc(C)cc1**

conformer	shape	relative energy (eV)
1	C1-C2-C4-C5 85°; C2-C4-C5-C6 -115°; C5-C6-C7-C8 171°	0.000
2	C1-C2-C4-C5 -166°; C2-C4-C5-C6 128°; C5-C6-C7-C8 8°	0.006
3	C1-C2-C4-C5 167°; C2-C4-C5-C6 -133°; C5-C6-C7-C8 162°	0.008
4	C1-C2-C4-C5 -167°; C2-C4-C5-C6 130°; C5-C6-C7-C8 178°	0.010
5	C1-C2-C4-C5 49°; C2-C4-C5-C6 112°; C5-C6-C7-C8 0°	0.025

**CC(=O)C/C=C\c1ccc(C)cc1**

conformer	shape	relative energy (eV)
1	C1-C2-C4-C5 61°; C2-C4-C5-C6 101°; C5-C6-C7-C8 147°	0.000
2	C1-C2-C4-C5 75°; C2-C4-C5-C6 103°; C5-C6-C7-C8 -37°	0.002
3	C1-C2-C4-C5 -177°; C2-C4-C5-C6 104°; C5-C6-C7-C8 135°	0.025
4	C1-C2-C4-C5 85°; C2-C4-C5-C6 -108°; C5-C6-C7-C8 -51°	0.028
5	C1-C2-C4-C5 37°; C2-C4-C5-C6 50°; C5-C6-C7-C8 29°	0.047

**CC(=O)N/C=C\C(=O)O**

conformer	shape	relative energy (eV)
1	C1-C2-N4-C5 179°; C2-N4-C5-C6 179°; C5-C6-C7-O8 0°; C6-C7-O9-H16 180°; hydrogen bond N4-H···O8 1.96 Å	0.000
2	C1-C2-N4-C5 -1°; C2-N4-C5-C6 -179°; C5-C6-C7-O8 0°; C6-C7-O9-H16 -180°; hydrogen bond N4-H···O8 1.99 Å	0.129
3	C1-C2-N4-C5 -179°; C2-N4-C5-C6 -180°; C5-C6-C7-O8 180°; C6-C7-O9-H16 -180°	0.157
4	C1-C2-N4-C5 179°; C2-N4-C5-C6 180°; C5-C6-C7-O8 0°; C6-C7-O9-H16 0°; hydrogen bond N4-H···O8 1.94 Å	0.200
5	C1-C2-N4-C5 0°; C2-N4-C5-C6 180°; C5-C6-C7-O8 -180°; C6-C7-O9-H16 -180°	0.248

**CC(=O)N/C=C\C(=O)OO**

conformer	shape	relative energy (eV)
1	C1-C2-N4-C5 178°; C2-N4-C5-C6 179°; C5-C6-C7-O8 0°; C6-C7-O9-O10 180°; C7-O9-O10-H17 0°; hydrogen bond N4-H···O8 2.00 Å; hydrogen bond O10-H···O8 1.83 Å	0.000
2	C1-C2-N4-C5 0°; C2-N4-C5-C6 179°; C5-C6-C7-O8 0°; C6-C7-O9-O10 180°; C7-O9-O10-H17 0°; hydrogen bond N4-H···O8 2.03 Å; hydrogen bond O10-H···O8 1.83 Å	0.124
3	C1-C2-N4-C5 -179°; C2-N4-C5-C6 -179°; C5-C6-C7-O8 179°; C6-C7-O9-O10 180°; C7-O9-O10-H17 0°; hydrogen bond O10-H···O8 1.81 Å	0.136
4	C1-C2-N4-C5 0°; C2-N4-C5-C6 -179°; C5-C6-C7-O8 179°; C6-C7-O9-O10 180°; C7-O9-O10-H17 0°; hydrogen bond O10-H···O8 1.82 Å	0.255
5	C1-C2-N4-C5 -179°; C2-N4-C5-C6 180°; C5-C6-C7-O8 0°; C6-C7-O9-O10 0°; C7-O9-O10-H17 131°; hydrogen bond N4-H···O8 1.94 Å	0.255

**CC(=O)N/C=C/C(F)F**

conformer	shape	relative energy (eV)
1	C1-C2-N4-C5 -178°; C2-N4-C5-C6 180°; C5-C6-C7-F8 122°	0.000
2	C1-C2-N4-C5 179°; C2-N4-C5-C6 -178°; C5-C6-C7-F8 7°	0.058
3	C1-C2-N4-C5 1°; C2-N4-C5-C6 179°; C5-C6-C7-F8 121°	0.075
4	C1-C2-N4-C5 -177°; C2-N4-C5-C6 -2°; C5-C6-C7-F8 118°	0.091
5	C1-C2-N4-C5 -1°; C2-N4-C5-C6 1°; C5-C6-C7-F8 122°	0.198

**CC(=O)N/C=C\CC(=O)O**

conformer	shape	relative energy (eV)
1	C1-C2-N4-C5 176°; C2-N4-C5-C6 173°; C5-C6-C7-C8 70°; C6-C7-C8-O9 -82°; C7-C8-O10-H19 -177°; hydrogen bond N4-H···O9 2.05 Å	0.000
2	C1-C2-N4-C5 176°; C2-N4-C5-C6 172°; C5-C6-C7-C8 83°; C6-C7-C8-O9 99°; C7-C8-O10-H19 177°	0.086
3	C1-C2-N4-C5 178°; C2-N4-C5-C6 -179°; C5-C6-C7-C8 177°; C6-C7-C8-O9 1°; C7-C8-O10-H19 -180°	0.146
4	C1-C2-N4-C5 -171°; C2-N4-C5-C6 -58°; C5-C6-C7-C8 122°; C6-C7-C8-O9 107°; C7-C8-O10-H19 -2°; hydrogen bond O10-H···O3 1.74 Å	0.150
5	C1-C2-N4-C5 1°; C2-N4-C5-C6 -179°; C5-C6-C7-C8 175°; C6-C7-C8-O9 5°; C7-C8-O10-H19 -179°	0.188